# Computed tautomeric equilibria (gas phase, 298.15 K, ±0.2 to 0.7 kcal/mol)

tautomer A               tautomer B               ΔH (A to B) (kcal/mol)  ΔG (A to B) (kcal/mol)
COC(=O)COCS              COC(O)=COCS              24.8                    25.2
COC(=O)COCc1ccc(C#N)cc1  COC(O)=COCc1ccc(C#N)cc1  26.8                    27.0
COC(=O)COCc1ccccc1       COC(O)=COCc1ccccc1       25.5                    25.4
COC(=O)COCc1ccco1        COC(O)=COCc1ccco1        25.8                    25.9
COCC=O                   COC=CO                   4.8                     5.2